**Electron affinities of radicals (computed, gas phase, 298.15 K, machine-learned potential, ±2 kJ/mol)**

radical: anion | electron affinity (kJ/mol)
O=C([CH]c1ccccc1)C=CC1CC1: O=C(C=CC1CC1)[CH-]c1ccccc1 | 210.9